Conformers, calculated (gas phase, atoms numbered as in the SMILES, hydrogens last, machine-learned potential, ±0.1 kcal/mol)

CC(=O)NC/N=C\Cl

conformer: shape | energy above the lowest (kcal/mol)
- 1: C1-C2-N4-C5 -180°; C2-N4-C5-N6 -180°; N4-C5-N6-C7 180° | 0.00
- 2: C1-C2-N4-C5 17°; C2-N4-C5-N6 73°; N4-C5-N6-C7 -179° | 1.69

CC(=O)NC/N=C/S(C)(=O)=O

- 1: C1-C2-N4-C5 172°; C2-N4-C5-N6 -79°; N4-C5-N6-C7 105°; N6-C7-S8-C9 -2° | 0.00
- 2: C1-C2-N4-C5 173°; C2-N4-C5-N6 -80°; N4-C5-N6-C7 102°; N6-C7-S8-C9 -6° | 0.02
- 3: C1-C2-N4-C5 -171°; C2-N4-C5-N6 94°; N4-C5-N6-C7 134°; N6-C7-S8-C9 -4° | 1.05
- 4: C1-C2-N4-C5 -174°; C2-N4-C5-N6 95°; N4-C5-N6-C7 131°; N6-C7-S8-C9 -7° | 1.07